**Reaction enthalpies from bond strengths (calculated, isolated molecules, 298.15 K, bond dissociation enthalpies in kJ/mol, ±1.9 kJ/mol)**

O=Cn1cccn1 + C -> CC=O + c1cn[nH]c1: ΔH 43.0 kJ/mol
  broken: C-N in O=Cn1cccn1 413.7, C-H in C 438.0
  formed: C-C in CC=O 353.0, N-H in c1cn[nH]c1 455.7